Computed vibrations (gas phase, harmonic):

C[C@@H]1CC[C@H](S(C)(=O)=O)C[C@@H]1Cc1ccccc1, C15H22O2S:

Vibrational wavenumbers, cm⁻¹: 26, 36, 41, 66, 72, 120, 137, 178, 210, 211, 231, 243, 257, 278, 296, 326, 353, 373, 394, 411, 414, 472, 496, 506, 532, 538, 589, 628, 629, 712, 754, 769, 787, 790, 829, 852, 860, 874, 894, 929, 946, 963, 967, 979, 988, 999, 1005, 1016, 1019, 1029, 1050, 1070, 1096, 1109, 1112, 1141, 1160, 1170, 1174, 1178, 1199, 1220, 1232, 1236, 1266, 1291, 1304, 1323, 1332, 1348, 1351, 1361, 1362, 1364, 1373, 1380, 1386, 1396, 1408, 1423, 1461, 1466, 1486, 1490, 1492, 1496, 1508, 1515, 1520, 1533, 1632, 1654, 2992, 3013, 3027, 3028, 3037, 3040, 3045, 3056, 3062, 3075, 3081, 3093, 3110, 3114, 3121, 3165, 3165, 3168, 3178, 3185, 3194, 3206
Zero-point energy: 911 kJ/mol
Entropy at 298.15 K (vibrations below 60 cm^-1 counted as 60): 560.6 J/(mol K)
Rotational constants (GHz): 0.529, 0.247, 0.193

C[C@@H]1CC[C@H](S)C[C@@H]1F, C7H13FS:

Vibrational wavenumbers, cm⁻¹: 96, 147, 186, 209, 231, 251, 264, 324, 387, 397, 410, 443, 552, 619, 740, 790, 840, 885, 915, 940, 950, 1008, 1012, 1035, 1084, 1085, 1108, 1154, 1177, 1204, 1247, 1264, 1284, 1312, 1333, 1360, 1368, 1375, 1392, 1394, 1413, 1428, 1487, 1490, 1502, 1513, 1519, 2692, 3023, 3027, 3029, 3042, 3047, 3049, 3055, 3080, 3098, 3110, 3119, 3135
Zero-point energy: 500 kJ/mol
Entropy at 298.15 K (vibrations below 60 cm^-1 counted as 60): 395.7 J/(mol K)
Rotational constants (GHz): 2.185, 0.894, 0.737

C[C@@H]1CC[C@H](S)C[C@H]1F, C7H13FS:

Vibrational wavenumbers, cm⁻¹: 88, 121, 177, 209, 226, 260, 289, 338, 354, 390, 452, 473, 513, 612, 714, 791, 850, 884, 904, 942, 951, 984, 1011, 1060, 1077, 1104, 1127, 1148, 1159, 1206, 1242, 1254, 1294, 1315, 1330, 1348, 1360, 1380, 1390, 1405, 1416, 1429, 1484, 1493, 1499, 1505, 1512, 2704, 3011, 3018, 3034, 3037, 3040, 3049, 3079, 3084, 3085, 3102, 3106, 3132
Zero-point energy: 500 kJ/mol
Entropy at 298.15 K (vibrations below 60 cm^-1 counted as 60): 396.9 J/(mol K)
Rotational constants (GHz): 1.993, 1.006, 0.839

CC[C@@H]1C[C@H](Br)CC[C@@H]1C(C)(C)C, C12H23Br:

Vibrational wavenumbers, cm⁻¹: 64, 84, 97, 144, 152, 198, 203, 215, 245, 257, 287, 289, 303, 323, 345, 355, 366, 390, 406, 454, 496, 505, 547, 623, 694, 748, 793, 810, 861, 872, 894, 937, 946, 951, 954, 961, 1014, 1030, 1038, 1044, 1057, 1075, 1108, 1123, 1126, 1133, 1192, 1216, 1230, 1238, 1271, 1274, 1289, 1304, 1321, 1335, 1349, 1372, 1375, 1384, 1394, 1400, 1402, 1407, 1414, 1419, 1434, 1474, 1483, 1487, 1490, 1495, 1500, 1501, 1507, 1514, 1519, 1524, 1526, 2959, 3003, 3009, 3021, 3025, 3028, 3032, 3038, 3049, 3063, 3091, 3092, 3094, 3097, 3100, 3101, 3104, 3109, 3110, 3111, 3116, 3127, 3139
Zero-point energy: 868 kJ/mol
Entropy at 298.15 K (vibrations below 60 cm^-1 counted as 60): 497.7 J/(mol K)
Rotational constants (GHz): 1.004, 0.360, 0.317

CC[C@@H]1C[C@H](Br)CC[C@H]1C(C)(C)C, C12H23Br:

Vibrational wavenumbers, cm⁻¹: 54, 89, 116, 134, 158, 188, 196, 217, 238, 253, 274, 281, 300, 326, 345, 353, 383, 406, 429, 444, 468, 484, 548, 565, 726, 767, 792, 798, 872, 893, 918, 944, 947, 955, 962, 975, 995, 1023, 1033, 1046, 1057, 1078, 1106, 1124, 1133, 1168, 1189, 1194, 1229, 1250, 1262, 1272, 1294, 1303, 1307, 1330, 1340, 1352, 1376, 1378, 1387, 1397, 1399, 1405, 1406, 1423, 1431, 1484, 1487, 1490, 1494, 1499, 1503, 1507, 1512, 1516, 1517, 1528, 1533, 2984, 3002, 3018, 3026, 3030, 3033, 3035, 3036, 3038, 3047, 3079, 3090, 3092, 3096, 3097, 3102, 3103, 3111, 3116, 3118, 3121, 3126, 3162
Zero-point energy: 869 kJ/mol
Entropy at 298.15 K (vibrations below 60 cm^-1 counted as 60): 499.8 J/(mol K)
Rotational constants (GHz): 1.076, 0.280, 0.243

CC[C@@H]1C[C@@H](C(=O)O)CC[C@H]1Cl, C9H15ClO2:

Vibrational wavenumbers, cm⁻¹: 38, 60, 69, 79, 190, 201, 211, 255, 277, 321, 339, 386, 402, 441, 460, 494, 562, 590, 658, 742, 760, 777, 818, 845, 893, 914, 951, 961, 999, 1028, 1062, 1094, 1110, 1115, 1140, 1149, 1175, 1205, 1222, 1246, 1266, 1297, 1318, 1319, 1333, 1346, 1370, 1379, 1381, 1390, 1407, 1418, 1424, 1484, 1495, 1499, 1505, 1508, 1518, 1810, 3002, 3022, 3029, 3035, 3039, 3046, 3058, 3063, 3093, 3106, 3112, 3114, 3118, 3128, 3770
Zero-point energy: 613 kJ/mol
Entropy at 298.15 K (vibrations below 60 cm^-1 counted as 60): 462.1 J/(mol K)
Rotational constants (GHz): 0.989, 0.631, 0.467